Conformers (calculated, gas phase, atoms numbered as in the SMILES, hydrogens last, ±0.1 kcal/mol):

CCC[C@@H](C=O)C(C)C:

| conformer | shape | ΔE (kcal/mol) |
| --- | --- | --- |
| 1 | C1-C2-C3-C4 -180°; C2-C3-C4-C5 73°; C3-C4-C5-O6 10°; C3-C4-C7-C8 71° | 0.00 |
| 2 | C1-C2-C3-C4 67°; C2-C3-C4-C5 73°; C3-C4-C5-O6 10°; C3-C4-C7-C8 72° | 0.78 |
| 3 | C1-C2-C3-C4 -179°; C2-C3-C4-C5 67°; C3-C4-C5-O6 -137°; C3-C4-C7-C8 -64° | 0.97 |
| 4 | C1-C2-C3-C4 179°; C2-C3-C4-C5 -67°; C3-C4-C5-O6 -88°; C3-C4-C7-C8 53° | 1.25 |
| 5 | C1-C2-C3-C4 -174°; C2-C3-C4-C5 177°; C3-C4-C5-O6 11°; C3-C4-C7-C8 175° | 1.44 |

CC/C=C(/O)C[C@@H]1CO1:

| conformer | shape | ΔE (kcal/mol) |
| --- | --- | --- |
| 1 | C1-C2-C3-C4 112°; C3-C4-O5-H16 156°; C3-C4-C6-C7 -122°; C4-C6-C7-C8 22°; hydrogen bond O5-H···O9 1.91 Å | 0.00 |
| 2 | C1-C2-C3-C4 -110°; C3-C4-O5-H16 -164°; C3-C4-C6-C7 121°; C4-C6-C7-C8 136°; hydrogen bond O5-H···O9 1.99 Å | 0.68 |
| 3 | C1-C2-C3-C4 110°; C3-C4-O5-H16 -166°; C3-C4-C6-C7 122°; C4-C6-C7-C8 136°; hydrogen bond O5-H···O9 1.99 Å | 0.70 |
| 4 | C1-C2-C3-C4 -113°; C3-C4-O5-H16 -2°; C3-C4-C6-C7 109°; C4-C6-C7-C8 -95° | 1.68 |
| 5 | C1-C2-C3-C4 -111°; C3-C4-O5-H16 2°; C3-C4-C6-C7 -105°; C4-C6-C7-C8 -90° | 1.74 |

CC(=O)O/C=C\c1cccc(C(N)=O)c1:

| conformer | shape | ΔE (kcal/mol) |
| --- | --- | --- |
| 1 | C1-C2-O4-C5 -178°; C2-O4-C5-C6 -175°; C5-C6-C7-C8 176°; C10-C11-C12-N13 18°; C11-C12-N13-H24 21° | 0.00 |
| 2 | C1-C2-O4-C5 -180°; C2-O4-C5-C6 176°; C5-C6-C7-C8 -177°; C10-C11-C12-N13 -161°; C11-C12-N13-H24 23° | 0.39 |
| 3 | C1-C2-O4-C5 -179°; C2-O4-C5-C6 -179°; C5-C6-C7-C8 2°; C10-C11-C12-N13 20°; C11-C12-N13-H24 172° | 0.55 |
| 4 | C1-C2-O4-C5 -179°; C2-O4-C5-C6 -177°; C5-C6-C7-C8 -3°; C10-C11-C12-N13 19°; C11-C12-N13-H24 22° | 0.55 |

OCC[C@@H]1CCC[C@@H](B(O)O)C1:

| conformer | shape | ΔE (kcal/mol) |
| --- | --- | --- |
| 1 | H13-O1-C2-C3 69°; O1-C2-C3-C4 43°; C2-C3-C4-C5 179°; C7-C8-B9-O10 -45°; C8-B9-O10-H26 -178°; C3 on C4 equatorial; B9 on C8 axial; hydrogen bond O11-H···O1 2.13 Å | 0.00 |
| 2 | H13-O1-C2-C3 58°; O1-C2-C3-C4 -62°; C2-C3-C4-C5 -60°; C7-C8-B9-O10 152°; C8-B9-O10-H26 177°; C3 on C4 equatorial; B9 on C8 axial | 5.62 |
| 3 | H13-O1-C2-C3 176°; O1-C2-C3-C4 55°; C2-C3-C4-C5 -178°; C7-C8-B9-O10 147°; C8-B9-O10-H26 -4°; C3 on C4 axial; B9 on C8 equatorial | 6.12 |
| 4 | H13-O1-C2-C3 179°; O1-C2-C3-C4 80°; C2-C3-C4-C5 -64°; C7-C8-B9-O10 -27°; C8-B9-O10-H26 -177°; C3 on C4 equatorial; B9 on C8 axial | 6.85 |
| 5 | H13-O1-C2-C3 -178°; O1-C2-C3-C4 -58°; C2-C3-C4-C5 -63°; C7-C8-B9-O10 179°; C8-B9-O10-H26 180°; C3 on C4 axial; B9 on C8 equatorial | 7.22 |

OCC[C@@H]1CCC[C@H](B(O)O)C1:

| conformer | shape | ΔE (kcal/mol) |
| --- | --- | --- |
| 1 | H13-O1-C2-C3 59°; O1-C2-C3-C4 -179°; C2-C3-C4-C5 -64°; C7-C8-B9-O10 -127°; C8-B9-O10-H26 0°; C3 on C4 equatorial; B9 on C8 equatorial | 0.00 |
| 2 | H13-O1-C2-C3 -177°; O1-C2-C3-C4 -57°; C2-C3-C4-C5 -58°; C7-C8-B9-O10 56°; C8-B9-O10-H26 0°; C3 on C4 equatorial; B9 on C8 equatorial | 1.53 |
| 3 | H13-O1-C2-C3 -179°; O1-C2-C3-C4 59°; C2-C3-C4-C5 -176°; C7-C8-B9-O10 -174°; C8-B9-O10-H26 -179°; C3 on C4 equatorial; B9 on C8 equatorial | 2.63 |
| 4 | H13-O1-C2-C3 60°; O1-C2-C3-C4 58°; C2-C3-C4-C5 -172°; C7-C8-B9-O10 -124°; C8-B9-O10-H26 -179°; C3 on C4 equatorial; B9 on C8 equatorial | 2.71 |
| 5 | H13-O1-C2-C3 -61°; O1-C2-C3-C4 -176°; C2-C3-C4-C5 -69°; C7-C8-B9-O10 5°; C8-B9-O10-H26 179°; C3 on C4 equatorial; B9 on C8 equatorial | 3.12 |

C=C[C@@H](C#N)N/C=C/P(C)C:

| conformer | shape | ΔE (kcal/mol) |
| --- | --- | --- |
| 1 | C1-C2-C3-C4 -5°; C2-C3-N6-C7 172°; C3-N6-C7-C8 -11°; C7-C8-P9-C10 129° | 0.00 |
| 2 | C1-C2-C3-C4 -3°; C2-C3-N6-C7 168°; C3-N6-C7-C8 147°; C7-C8-P9-C10 -131° | 1.22 |
| 3 | C1-C2-C3-C4 121°; C2-C3-N6-C7 164°; C3-N6-C7-C8 15°; C7-C8-P9-C10 -127° | 1.86 |
| 4 | C1-C2-C3-C4 -2°; C2-C3-N6-C7 78°; C3-N6-C7-C8 -149°; C7-C8-P9-C10 -134° | 2.40 |